**Reaction enthalpies from bond strengths, calculated (isolated molecules, 298.15 K, bond dissociation enthalpies in kJ/mol, machine-learned potential, ±2 kJ/mol)**

OC=CO + methane, C → COC=CO + hydrogen, [H][H]
Broken: O-H in OC=CO 301.7, C-H in methane, C 438.0
Formed: O-C in COC=CO 209.4, H-H in hydrogen, [H][H] 435.4
ΔH = 739.7 - 644.8 = 94.9 kJ/mol

Nc1ccc(NC(=S)Nc2ccco2)cc1 + methane, C → Cc1ccc(NC(=S)Nc2ccco2)cc1 + ammonia, N
Broken: C-N in Nc1ccc(NC(=S)Nc2ccco2)cc1 440.6, C-H in methane, C 438.0
Formed: C-C in Cc1ccc(NC(=S)Nc2ccco2)cc1 435.8, N-H in ammonia, N 448.6
ΔH = 878.6 - 884.4 = -5.8 kJ/mol